# Heats of reaction (calculated, gas phase, 298.15 K, machine-learned potential, ±3 kJ/mol)

reaction: type | heat of reaction (kJ/mol)
C=CNC(=S)Nc1ccc(Cl)cc1 + Cl ⇌ S=C(NCCCl)Nc1ccc(Cl)cc1: addition of hydrogen chloride to the C=C bond | -55
C=CNC(=S)Nc1ccc(Cl)cc1 + Br ⇌ CC(Br)NC(=S)Nc1ccc(Cl)cc1: addition of hydrogen bromide to the C=C bond | -74
C=CNC(N)=S + Br ⇌ CC(Br)NC(N)=S: addition of hydrogen bromide to the C=C bond | -78
C=CNC(N)=S + BrBr ⇌ NC(=S)NC(Br)CBr: addition of bromine to the C=C bond | -112